**Conformers, calculated (gas phase, atoms numbered as in the SMILES, hydrogens last, ±0.4 kJ/mol)**

C(=C/n1nccn1)/c1nccnn1:

conformer	shape	relative energy (kJ/mol)
1	C1-C2-N3-N4 156°; C2-C1-C8-N9 -42°	0.0
2	C1-C2-N3-N4 -26°; C2-C1-C8-N9 138°	0.9
3	C1-C2-N3-N4 161°; C2-C1-C8-N9 128°	1.0

C(=C\n1nccn1)/c1nccnn1:

conformer	shape	relative energy (kJ/mol)
1	C1-C2-N3-N4 1°; C2-C1-C8-N9 0°	0.0
2	C1-C2-N3-N4 0°; C2-C1-C8-N9 -180°	1.6

O=S(=O)(Nc1ccccc1)c1cccc(OC(F)(F)F)c1:

conformer	shape	relative energy (kJ/mol)
1	O1-S2-N4-C5 -56°; S2-N4-C5-C6 -114°; O1-S2-C11-C12 -151°; C14-C15-O16-C17 -176°; C15-O16-C17-F18 59°	0.0
2	O1-S2-N4-C5 170°; S2-N4-C5-C6 66°; O1-S2-C11-C12 -20°; C14-C15-O16-C17 -169°; C15-O16-C17-F18 -67°	0.0
3	O1-S2-N4-C5 -169°; S2-N4-C5-C6 -68°; O1-S2-C11-C12 -157°; C14-C15-O16-C17 -92°; C15-O16-C17-F18 -180°	0.5
4	O1-S2-N4-C5 -168°; S2-N4-C5-C6 -66°; O1-S2-C11-C12 -156°; C14-C15-O16-C17 -88°; C15-O16-C17-F18 -58°	0.6
5	O1-S2-N4-C5 169°; S2-N4-C5-C6 -115°; O1-S2-C11-C12 159°; C14-C15-O16-C17 168°; C15-O16-C17-F18 -174°	2.1